# Enthalpies of homolysis (computed, gas phase, 298.15 K, some bonds left out, from a machine-learned potential, ±0.5 kcal/mol)

## N#CCC(=O)NCC=O

bond: radicals formed | enthalpy of homolysis (kcal/mol)
C-C: [C]#N + [CH2]C(=O)NCC=O | 115.4
N-H: N#CCC(=O)[N]CC=O + [H] | 110.8
C-N: N#CC[C]=O + [NH]CC=O | 100.9
C-N: N#CCC([NH])=O + [CH2]C=O | 92.2
C-H: N#C[CH]C(=O)NCC=O + [H] | 91.4
C-H: N#CCC(=O)NC[C]=O + [H] | 91.0
C-H: N#CCC(=O)N[CH]C=O + [H] | 81.9
C-C: [CH2]C#N + O=[C]NCC=O | 80.3
C-C: [CH2]NC(=O)CC#N + [CH]=O | 77.1

## CN(C=CP(C)C)CCO

C-H: CN([C]=CP(C)C)CCO + [H] | 106.4
O-H: CN(C=CP(C)C)CC[O] + [H] | 105.1
C-H: CN(C=[C]P(C)C)CCO + [H] | 102.7
C-H: [CH2]P(C)C=CN(C)CCO + [H] | 97.3
C-N: C[N]CCO + [CH]=CP(C)C | 95.7
C-O: [CH2]CN(C)C=CP(C)C + [OH] | 95.4
C-H: CN([CH]CO)C=CP(C)C + [H] | 95.1
C-H: CN(C=CP(C)C)C[CH]O + [H] | 94.5
C-H: [CH2]N(C=CP(C)C)CCO + [H] | 91.8
C-P: [CH]=CN(C)CCO + C[P]C | 88.2
C-C: [CH2]N(C)C=CP(C)C + [CH2]O | 78.2
C-N: C[N]C=CP(C)C + [CH2]CO | 70.4
C-P: C[P]C=CN(C)CCO + [CH3] | 69.6
C-N: [CH3] + CP(C)C=C[N]CCO | 67.6

## OCCN=CC=CCc1ccccc1

C-H: OCCN=CC=CCc1cc[c]cc1 + [H] | 112.9
C-H: OCCN=CC=CCc1[c]cccc1 + [H] | 112.7
C-H: OCCN=CC=CCc1c[c]ccc1 + [H] | 112.6
C-H: OCCN=CC=[C]Cc1ccccc1 + [H] | 108.7
O-H: [O]CCN=CC=CCc1ccccc1 + [H] | 108.3
C-C: [CH]=NCCO + [CH]=CCc1ccccc1 | 106.4
C-H: OCCN=C[C]=CCc1ccccc1 + [H] | 105.6
C-H: OCCN=[C]C=CCc1ccccc1 + [H] | 98.3
C-O: [OH] + [CH2]CN=CC=CCc1ccccc1 | 96.6
C-H: O[CH]CN=CC=CCc1ccccc1 + [H] | 95.1
C-C: [CH]=CC=NCCO + [CH2]c1ccccc1 | 90.4
C-C: [CH2]C=CC=NCCO + [c]1ccccc1 | 84.5
C-H: OC[CH]N=CC=CCc1ccccc1 + [H] | 80.6
C-N: [CH2]CO + [N]=CC=CCc1ccccc1 | 78.7
C-H: OCCN=CC=C[CH]c1ccccc1 + [H] | 78.6
C-C: [CH2]O + [CH2]N=CC=CCc1ccccc1 | 71.8

## O=C(O)CS(=O)(=O)NCCc1ccccc1

C-H: O=C(O)CS(=O)(=O)NCCc1cc[c]cc1 + [H] | 113.1
C-H: O=C(O)CS(=O)(=O)NCCc1c[c]ccc1 + [H] | 112.9
C-H: O=C(O)CS(=O)(=O)NCCc1[c]cccc1 + [H] | 112.8
O-H: [O]C(=O)CS(=O)(=O)NCCc1ccccc1 + [H] | 110.9
C-O: O=[C]CS(=O)(=O)NCCc1ccccc1 + [OH] | 110.1
C-C: [CH2]CNS(=O)(=O)CC(=O)O + [c]1ccccc1 | 103.9
N-H: O=C(O)CS(=O)(=O)[N]CCc1ccccc1 + [H] | 103.8
C-H: O=C(O)[CH]S(=O)(=O)NCCc1ccccc1 + [H] | 98.6
C-H: O=C(O)CS(=O)(=O)N[CH]Cc1ccccc1 + [H] | 94.2
C-N: [NH]S(=O)(=O)CC(=O)O + [CH2]Cc1ccccc1 | 93.3
C-H: O=C(O)CS(=O)(=O)NC[CH]c1ccccc1 + [H] | 92.9
C-C: O=[C]O + [CH2]S(=O)(=O)NCCc1ccccc1 | 91.7
N-S: O=C(O)C[S](=O)=O + [NH]CCc1ccccc1 | 78.2
C-C: [CH2]NS(=O)(=O)CC(=O)O + [CH2]c1ccccc1 | 73.8
C-S: [CH2]C(=O)O + O=[S](=O)NCCc1ccccc1 | 67.0

## CNCc1c(B(O)O)cnn1C(=O)Oc1nc(C#N)c([N+](=O)[O-])[nH]1

B-O: CNCc1c([B]O)cnn1C(=O)Oc1nc(C#N)c([N+](=O)[O-])[nH]1 + [OH] | 153.1
C-C: CNCc1c(B(O)O)cnn1C(=O)Oc1n[c]c([N+](=O)[O-])[nH]1 + [C]#N | 134.5
C-B: CNCc1[c]cnn1C(=O)Oc1nc(C#N)c([N+](=O)[O-])[nH]1 + O[B]O | 131.8
C-H: CNCc1c(B(O)O)[c]nn1C(=O)Oc1nc(C#N)c([N+](=O)[O-])[nH]1 + [H] | 117.7
O-H: CNCc1c(B([O])O)cnn1C(=O)Oc1nc(C#N)c([N+](=O)[O-])[nH]1 + [H] | 114.5
C-C: [CH2]NC + N#Cc1nc(OC(=O)n2[c]c(B(O)O)cn2)[nH]c1[N+](=O)[O-] | 108.0
C-O: CNCc1c(B(O)O)cnn1C([O])=O + N#Cc1n[c][nH]c1[N+](=O)[O-] | 105.4
C-N: CNCC1=C(B(O)O)C=N[N]1 + N#Cc1nc(O[C]=O)[nH]c1[N+](=O)[O-] | 98.4
N-H: CNCc1c(B(O)O)cnn1C(=O)OC1=NC(C#N)=C([N+](=O)[O-])[N]1 + [H] | 97.9
C-H: [CH2]NCc1c(B(O)O)cnn1C(=O)Oc1nc(C#N)c([N+](=O)[O-])[nH]1 + [H] | 96.2
N-H: C[N]Cc1c(B(O)O)cnn1C(=O)Oc1nc(C#N)c([N+](=O)[O-])[nH]1 + [H] | 93.8
C-N: [CH3] + N#Cc1nc(OC(=O)n2ncc(B(O)O)c2C[NH])[nH]c1[N+](=O)[O-] | 86.1
C-H: CN[CH]c1c(B(O)O)cnn1C(=O)Oc1nc(C#N)c([N+](=O)[O-])[nH]1 + [H] | 80.9
C-N: C[NH] + [CH2]c1c(B(O)O)cnn1C(=O)Oc1nc(C#N)c([N+](=O)[O-])[nH]1 | 73.0
C-O: CNCc1c(B(O)O)cnn1[C]=O + N#Cc1nc([O])[nH]c1[N+](=O)[O-] | 68.5

## CC(=O)NCC(=O)OCCl

N-H: CC(=O)[N]CC(=O)OCCl + [H] | 108.7
C-H: CC(=O)NCC(=O)O[CH]Cl + [H] | 99.0
C-H: [CH2]C(=O)NCC(=O)OCCl + [H] | 98.5
C-O: CC(=O)NC[C]=O + [O]CCl | 97.5
C-N: C[C]=O + [NH]CC(=O)OCCl | 96.7
C-N: CC([NH])=O + [CH2]C(=O)OCCl | 91.5
C-C: [CH3] + O=[C]NCC(=O)OCCl | 89.5
C-O: CC(=O)NCC([O])=O + [CH2]Cl | 87.8
C-C: [CH2]NC(C)=O + O=[C]OCCl | 87.8
C-H: CC(=O)N[CH]C(=O)OCCl + [H] | 83.5
C-Cl: [CH2]OC(=O)CNC(C)=O + [Cl] | 82.3

## COC(O)(CCl)CC(N)=O

N-H: COC(O)(CCl)CC([NH])=O + [H] | 114.5
O-H: COC([O])(CCl)CC(N)=O + [H] | 112.1
C-N: COC(O)(CCl)C[C]=O + [NH2] | 102.6
C-O: CO[C](CCl)CC(N)=O + [OH] | 99.7
C-H: COC(O)([CH]C(N)=O)CCl + [H] | 99.1
C-H: COC(O)([CH]Cl)CC(N)=O + [H] | 98.4
C-H: [CH2]OC(O)(CCl)CC(N)=O + [H] | 97.1
C-C: [CH2]C(O)(CCl)OC + N[C]=O | 91.8
C-O: [CH3] + NC(=O)CC([O])(O)CCl | 87.7
C-C: CO[C](O)CC(N)=O + [CH2]Cl | 87.5
C-C: CO[C](O)CCl + [CH2]C(N)=O | 87.0
C-O: C[O] + NC(=O)C[C](O)CCl | 86.2
C-Cl: [CH2]C(O)(CC(N)=O)OC + [Cl] | 85.6

## CCN1Cc2ccnnc2C(CN)C1

C-H: CCN1Cc2[c]cnnc2C(CN)C1 + [H] | 111.1
C-H: CCN1Cc2c[c]nnc2C(CN)C1 + [H] | 109.0
C-H: [CH2]CN1Cc2ccnnc2C(CN)C1 + [H] | 101.3
N-H: CCN1Cc2ccnnc2C(C[NH])C1 + [H] | 100.2
C-H: CCN1[CH]C(CN)c2nnccc2C1 + [H] | 93.7
C-H: C[CH]N1Cc2ccnnc2C(CN)C1 + [H] | 93.0
C-H: CCN1Cc2ccnnc2C([CH]N)C1 + [H] | 91.6
C-H: CCN1C[C](CN)c2nnccc2C1 + [H] | 87.9
C-N: [CH2]C1CN(CC)Cc2ccnnc21 + [NH2] | 87.5
C-C: [CH3] + [CH2]N1Cc2ccnnc2C(CN)C1 | 82.9
C-N: [CH2]C + NCC1C[N]Cc2ccnnc21 | 80.6
C-H: CCN1[CH]c2ccnnc2C(CN)C1 + [H] | 75.3
C-C: CCN1C[CH]c2nnccc2C1 + [CH2]N | 72.8